**Reaction enthalpies from bond strengths (computed, gas phase, 298.15 K, bond dissociation enthalpies in kJ/mol, ±2 kJ/mol)**

C#CCC(=O)OO[N+](=O)[O-] + S (hydrogen sulfide) -> C#CS (mercaptoacetylene) + CC(=O)OO[N+](=O)[O-] (peroxyacetyl nitrate)
Broken: C-C in C#CCC(=O)OO[N+](=O)[O-] 493.7, S-H in S (hydrogen sulfide) 380.5
Formed: C-S in C#CS (mercaptoacetylene) 449.8, C-H in CC(=O)OO[N+](=O)[O-] (peroxyacetyl nitrate) 414.6
ΔH = 874.2 - 864.4 = 9.8 kJ/mol